Calculated effects of one substituent (isolated molecules, 298.15 K, from a machine-learned potential, ±0.02 eV)

Bond dissociation enthalpy:

| substituent | molecule | product | bond dissociation enthalpy (eV) |
| --- | --- | --- | --- |
| hydroxymethyl | Nc1cccc(NCCO)c1 | Nc1cccc([N]CCO)c1 + [H] | 3.754 |
| tert-butyl | CC(C)(C)CNc1cccc(N)c1 | CC(C)(C)C[N]c1cccc(N)c1 + [H] | 3.759 |
| carboxy | Nc1cccc(NCC(=O)O)c1 | Nc1cccc([N]CC(=O)O)c1 + [H] | 3.782 |
| carbamoyl | NC(=O)CNc1cccc(N)c1 | NC(=O)C[N]c1cccc(N)c1 + [H] | 3.789 |
| trifluoromethyl | Nc1cccc(NCC(F)(F)F)c1 | Nc1cccc([N]CC(F)(F)F)c1 + [H] | 3.793 |
| isopropyl | CC(C)CNc1cccc(N)c1 | CC(C)C[N]c1cccc(N)c1 + [H] | 3.803 |
| ethyl | CCCNc1cccc(N)c1 | CCC[N]c1cccc(N)c1 + [H] | 3.810 |
| methyl | CCNc1cccc(N)c1 | CC[N]c1cccc(N)c1 + [H] | 3.825 |
| H | CNc1cccc(N)c1 | C[N]c1cccc(N)c1 + [H] | 3.828 |
| cyano | N#CCNc1cccc(N)c1 | N#CC[N]c1cccc(N)c1 + [H] | 3.833 |
| cyclopropyl | Nc1cccc(NCC2CC2)c1 | Nc1cccc([N]CC2CC2)c1 + [H] | 3.838 |
| methylthio | CSCNc1cccc(N)c1 | CSC[N]c1cccc(N)c1 + [H] | 3.839 |
| methylsulfonyl | CS(=O)(=O)CNc1cccc(N)c1 | CS(=O)(=O)C[N]c1cccc(N)c1 + [H] | 3.845 |
| amino | NCNc1cccc(N)c1 | NC[N]c1cccc(N)c1 + [H] | 3.847 |
| dimethylamino | CN(C)CNc1cccc(N)c1 | CN(C)C[N]c1cccc(N)c1 + [H] | 3.851 |
| ethynyl | C#CCNc1cccc(N)c1 | C#CC[N]c1cccc(N)c1 + [H] | 3.854 |
| vinyl | C=CCNc1cccc(N)c1 | C=CC[N]c1cccc(N)c1 + [H] | 3.855 |
| aminomethyl | NCCNc1cccc(N)c1 | NCC[N]c1cccc(N)c1 + [H] | 3.857 |
| formyl | Nc1cccc(NCC=O)c1 | Nc1cccc([N]CC=O)c1 + [H] | 3.870 |
| benzyl | Nc1cccc(NCCc2ccccc2)c1 | Nc1cccc([N]CCc2ccccc2)c1 + [H] | 3.873 |
| phenyl | Nc1cccc(NCc2ccccc2)c1 | Nc1cccc([N]Cc2ccccc2)c1 + [H] | 3.880 |
| mercapto | Nc1cccc(NCS)c1 | Nc1cccc([N]CS)c1 + [H] | 3.881 |
| hydroxy | Nc1cccc(NCO)c1 | Nc1cccc([N]CO)c1 + [H] | 3.884 |
| acetamido | CC(=O)NCNc1cccc(N)c1 | CC(=O)NC[N]c1cccc(N)c1 + [H] | 3.890 |
| acetyl | CC(=O)CNc1cccc(N)c1 | CC(=O)C[N]c1cccc(N)c1 + [H] | 3.894 |
| methoxy | COCNc1cccc(N)c1 | COC[N]c1cccc(N)c1 + [H] | 3.911 |
| methoxycarbonyl | COC(=O)CNc1cccc(N)c1 | COC(=O)C[N]c1cccc(N)c1 + [H] | 3.957 |
| bromo | Nc1cccc(NCBr)c1 | Nc1cccc([N]CBr)c1 + [H] | 3.969 |
| fluoro | Nc1cccc(NCF)c1 | Nc1cccc([N]CF)c1 + [H] | 3.984 |
| chloro | Nc1cccc(NCCl)c1 | Nc1cccc([N]CCl)c1 + [H] | 3.984 |
| acetoxy | CC(=O)OCNc1cccc(N)c1 | CC(=O)OC[N]c1cccc(N)c1 + [H] | 4.002 |
| nitro | Nc1cccc(NC[N+](=O)[O-])c1 | Nc1cccc([N]C[N+](=O)[O-])c1 + [H] | 4.024 |

Deprotonation enthalpy:

| substituent | molecule | product | deprotonation enthalpy (eV) |
| --- | --- | --- | --- |
| nitro | O=C(C[N+](=O)[O-])NO | O=C(C[N+](=O)[O-])N[O-] | 14.723 |
| hydroxymethyl | O=C(CCO)NO | O=C(CCO)N[O-] | 14.832 |
| hydroxy | O=C(CO)NO | O=C(CO)N[O-] | 14.877 |
| carbamoyl | NC(=O)CC(=O)NO | NC(=O)CC(=O)N[O-] | 14.893 |
| difluoromethyl | O=C(CC(F)F)NO | O=C(CC(F)F)N[O-] | 14.955 |
| trifluoromethoxy | O=C(COC(F)(F)F)NO | O=C(COC(F)(F)F)N[O-] | 14.972 |
| 2-hydroxyethyl | O=C(CCCO)NO | O=C(CCCO)N[O-] | 14.974 |
| methylsulfinyl | CS(=O)CC(=O)NO | CS(=O)CC(=O)N[O-] | 15.032 |
| 4-fluorophenyl | O=C(Cc1ccc(F)cc1)NO | O=C(Cc1ccc(F)cc1)N[O-] | 15.042 |
| chloromethyl | O=C(CCCl)NO | O=C(CCCl)N[O-] | 15.063 |
| bromo | O=C(CBr)NO | O=C(CBr)N[O-] | 15.097 |
| 2-thienyl | O=C(Cc1cccs1)NO | O=C(Cc1cccs1)N[O-] | 15.112 |
| acetoxy | CC(=O)OCC(=O)NO | CC(=O)OCC(=O)N[O-] | 15.112 |
| chloro | O=C(CCl)NO | O=C(CCl)N[O-] | 15.120 |
| phenoxy | O=C(COc1ccccc1)NO | O=C(COc1ccccc1)N[O-] | 15.128 |
| dimethylphosphino | CP(C)CC(=O)NO | CP(C)CC(=O)N[O-] | 15.131 |
| fluoromethyl | O=C(CCF)NO | O=C(CCF)N[O-] | 15.134 |
| phenyl | O=C(Cc1ccccc1)NO | O=C(Cc1ccccc1)N[O-] | 15.175 |
| silyl | O=C(C[SiH3])NO | O=C(C[SiH3])N[O-] | 15.182 |
| oxiranyl | O=C(CC1CO1)NO | O=C(CC1CO1)N[O-] | 15.193 |
| methoxycarbonyl | COC(=O)CC(=O)NO | COC(=O)CC(=O)N[O-] | 15.208 |
| 4-methylphenyl | Cc1ccc(CC(=O)NO)cc1 | Cc1ccc(CC(=O)N[O-])cc1 | 15.209 |
| 4-methoxyphenyl | COc1ccc(CC(=O)NO)cc1 | COc1ccc(CC(=O)N[O-])cc1 | 15.215 |
| methylthio | CSCC(=O)NO | CSCC(=O)N[O-] | 15.241 |
| benzyl | O=C(CCc1ccccc1)NO | O=C(CCc1ccccc1)N[O-] | 15.241 |
| ethynyl | C#CCC(=O)NO | C#CCC(=O)N[O-] | 15.254 |
| trimethylsilyl | C[Si](C)(C)CC(=O)NO | C[Si](C)(C)CC(=O)N[O-] | 15.264 |
| 4-aminophenyl | Nc1ccc(CC(=O)NO)cc1 | Nc1ccc(CC(=O)N[O-])cc1 | 15.265 |
| aminomethyl | NCCC(=O)NO | NCCC(=O)N[O-] | 15.282 |
| allyl | C=CCCC(=O)NO | C=CCCC(=O)N[O-] | 15.288 |
| tert-butyl | CC(C)(C)CC(=O)NO | CC(C)(C)CC(=O)N[O-] | 15.298 |
| isopropenyl | C=C(C)CC(=O)NO | C=C(C)CC(=O)N[O-] | 15.300 |
| amino | NCC(=O)NO | NCC(=O)N[O-] | 15.307 |
| cyclobutyl | O=C(CC1CCC1)NO | O=C(CC1CCC1)N[O-] | 15.312 |
| methoxymethyl | COCCC(=O)NO | COCCC(=O)N[O-] | 15.353 |
| propynyl | CC#CCC(=O)NO | CC#CCC(=O)N[O-] | 15.360 |
| ethyl | CCCC(=O)NO | CCCC(=O)N[O-] | 15.374 |
| methyl | CCC(=O)NO | CCC(=O)N[O-] | 15.381 |
| dimethylamino | CN(C)CC(=O)NO | CN(C)CC(=O)N[O-] | 15.385 |
| H | CC(=O)NO | CC(=O)N[O-] | 15.410 |

Proton affinity:

| substituent | molecule | product | proton affinity (eV) |
| --- | --- | --- | --- |
| nitro | O=[N+]([O-])CNc1cccc(Br)c1 | O=[N+]([O-])C[NH2+]c1cccc(Br)c1 | 8.579 |
| cyano | N#CCNc1cccc(Br)c1 | N#CC[NH2+]c1cccc(Br)c1 | 8.727 |
| fluoro | FCNc1cccc(Br)c1 | FC[NH2+]c1cccc(Br)c1 | 8.786 |
| bromo | BrCNc1cccc(Br)c1 | BrC[NH2+]c1cccc(Br)c1 | 8.840 |
| chloro | ClCNc1cccc(Br)c1 | ClC[NH2+]c1cccc(Br)c1 | 8.855 |
| trifluoromethyl | FC(F)(F)CNc1cccc(Br)c1 | FC(F)(F)C[NH2+]c1cccc(Br)c1 | 8.902 |
| methylsulfonyl | CS(=O)(=O)CNc1cccc(Br)c1 | CS(=O)(=O)C[NH2+]c1cccc(Br)c1 | 8.963 |
| mercapto | SCNc1cccc(Br)c1 | SC[NH2+]c1cccc(Br)c1 | 9.142 |
| hydroxy | OCNc1cccc(Br)c1 | OC[NH2+]c1cccc(Br)c1 | 9.167 |
| formyl | O=CCNc1cccc(Br)c1 | O=CC[NH2+]c1cccc(Br)c1 | 9.170 |
| carboxy | O=C(O)CNc1cccc(Br)c1 | O=C(O)C[NH2+]c1cccc(Br)c1 | 9.204 |
| acetoxy | CC(=O)OCNc1cccc(Br)c1 | CC(=O)OC[NH2+]c1cccc(Br)c1 | 9.214 |
| methoxy | COCNc1cccc(Br)c1 | COC[NH2+]c1cccc(Br)c1 | 9.239 |
| ethynyl | C#CCNc1cccc(Br)c1 | C#CC[NH2+]c1cccc(Br)c1 | 9.244 |
| H | CNc1cccc(Br)c1 | C[NH2+]c1cccc(Br)c1 | 9.269 |
| methylthio | CSCNc1cccc(Br)c1 | CSC[NH2+]c1cccc(Br)c1 | 9.302 |
| methoxycarbonyl | COC(=O)CNc1cccc(Br)c1 | COC(=O)C[NH2+]c1cccc(Br)c1 | 9.338 |
| acetyl | CC(=O)CNc1cccc(Br)c1 | CC(=O)C[NH2+]c1cccc(Br)c1 | 9.356 |
| vinyl | C=CCNc1cccc(Br)c1 | C=CC[NH2+]c1cccc(Br)c1 | 9.381 |
| methyl | CCNc1cccc(Br)c1 | CC[NH2+]c1cccc(Br)c1 | 9.396 |
| carbamoyl | NC(=O)CNc1cccc(Br)c1 | NC(=O)C[NH2+]c1cccc(Br)c1 | 9.432 |
| ethyl | CCCNc1cccc(Br)c1 | CCC[NH2+]c1cccc(Br)c1 | 9.445 |
| amino | NCNc1cccc(Br)c1 | NC[NH2+]c1cccc(Br)c1 | 9.471 |
| isopropyl | CC(C)CNc1cccc(Br)c1 | CC(C)C[NH2+]c1cccc(Br)c1 | 9.477 |
| cyclopropyl | Brc1cccc(NCC2CC2)c1 | Brc1cccc([NH2+]CC2CC2)c1 | 9.490 |
| dimethylamino | CN(C)CNc1cccc(Br)c1 | CN(C)C[NH2+]c1cccc(Br)c1 | 9.501 |
| phenyl | Brc1cccc(NCc2ccccc2)c1 | Brc1cccc([NH2+]Cc2ccccc2)c1 | 9.508 |
| acetamido | CC(=O)NCNc1cccc(Br)c1 | CC(=O)NC[NH2+]c1cccc(Br)c1 | 9.529 |
| hydroxymethyl | OCCNc1cccc(Br)c1 | OCC[NH2+]c1cccc(Br)c1 | 9.542 |
| tert-butyl | CC(C)(C)CNc1cccc(Br)c1 | CC(C)(C)C[NH2+]c1cccc(Br)c1 | 9.546 |
| benzyl | Brc1cccc(NCCc2ccccc2)c1 | Brc1cccc([NH2+]CCc2ccccc2)c1 | 9.587 |
| aminomethyl | NCCNc1cccc(Br)c1 | NCC[NH2+]c1cccc(Br)c1 | 9.673 |